Molecules relaxed and distorted, calculated positions (Å). Atoms in the order of the SMILES, hydrogens last

C#CCCP(C)(C)=O

23.2 kcal/mol higher:
19
positions
C -1.002 -0.163 3.168
C -1.428 0.091 1.992
C -1.924 0.337 0.667
C -0.811 0.858 -0.250
P 0.270 -0.522 -0.887
C 1.459 -0.860 0.401
C 1.341 0.405 -2.142
O -0.444 -1.590 -1.560
H -0.576 -0.375 4.108
H -2.331 -0.587 0.169
H -2.662 1.115 0.787
H -0.220 1.631 0.084
H -1.244 1.282 -1.166
H 1.952 -0.084 0.751
H 0.897 -1.349 1.256
H 2.131 -1.665 -0.027
H 1.823 1.247 -1.661
H 0.751 0.776 -2.994
H 2.047 -0.284 -2.482

Relaxed:
19
positions
C -0.979 -0.172 3.111
C -1.389 0.038 1.997
C -1.874 0.322 0.648
C -0.778 0.854 -0.286
P 0.285 -0.460 -0.947
C 1.413 -0.945 0.367
C 1.325 0.396 -2.143
O -0.496 -1.578 -1.513
H -0.629 -0.367 4.094
H -2.300 -0.584 0.213
H -2.676 1.056 0.719
H -0.182 1.625 0.206
H -1.250 1.304 -1.163
H 1.947 -0.086 0.773
H 0.850 -1.425 1.164
H 2.127 -1.658 -0.045
H 1.863 1.226 -1.685
H 0.701 0.770 -2.953
H 2.041 -0.313 -2.556

COC(=O)[C@@H]1CC[C@@H](OC(C)=O)C1

Relaxed:
27
positions
C 1.688 -4.273 -0.474
O 0.696 -3.263 -0.260
C 1.184 -2.080 0.146
O 2.359 -1.883 0.335
C 0.091 -1.050 0.263
C -0.085 -0.342 -1.111
C 0.616 1.004 -0.938
C 0.292 1.376 0.499
O -1.103 1.747 0.612
C -1.403 3.014 0.268
C -2.870 3.279 0.437
O -0.589 3.814 -0.116
C 0.457 0.069 1.257
H 2.395 -3.954 -1.236
H 1.145 -5.153 -0.796
H 2.228 -4.471 0.448
H -0.826 -1.566 0.538
H -1.146 -0.191 -1.300
H 0.317 -0.929 -1.936
H 0.298 1.763 -1.649
H 1.697 0.883 -1.022
H 0.894 2.193 0.886
H -3.440 2.600 -0.194
H -3.083 4.307 0.169
H -3.158 3.091 1.470
H -0.156 0.051 2.155
H 1.501 -0.037 1.546

3.8 kcal/mol higher:
27
positions
C 1.688 -4.273 -0.474
O 0.696 -3.263 -0.260
C 1.184 -2.080 0.146
O 2.359 -1.883 0.335
C 0.091 -1.050 0.263
C -0.085 -0.342 -1.111
C 0.616 1.004 -0.938
C 0.292 1.376 0.499
O -1.103 1.747 0.612
C -1.403 3.014 0.268
C -2.870 3.279 0.437
O -0.589 3.814 -0.116
C 0.457 0.069 1.257
H 2.395 -3.954 -1.236
H 1.145 -5.153 -0.796
H 2.228 -4.471 0.448
H -0.826 -1.566 0.538
H -1.146 -0.191 -1.300
H 0.317 -0.929 -1.936
H 0.298 1.763 -1.649
H 1.697 0.883 -1.022
H 0.954 2.276 0.926
H -3.440 2.600 -0.194
H -3.083 4.307 0.169
H -3.158 3.091 1.470
H -0.156 0.051 2.155
H 1.501 -0.037 1.546